# Electron affinities of radicals (computed, isolated molecules, 298.15 K, from a machine-learned potential, ±0.02 eV)

| radical | anion | electron affinity (eV) |
| --- | --- | --- |
| N#C[CH]NC(=O)C(N)C=O | N#C[CH-]NC(=O)C(N)C=O | 1.689 |
| N#CC[N]C(=O)C(N)C=O | N#CC[N-]C(=O)C(N)C=O | 3.946 |
| N#CCNC(=O)[C](N)C=O | N#CCNC(=O)[C-](N)C=O | 2.359 |
| N#CCNC(=O)C([NH])C=O | N#CCNC(=O)C([NH-])C=O | 2.413 |
| N#C[CH]NC(=O)C(N)CN | N#C[CH-]NC(=O)C(N)CN | 1.442 |
| N#CC[N]C(=O)C(N)CN | N#CC[N-]C(=O)C(N)CN | 3.688 |
| N#CCNC(=O)[C](N)CN | N#CCNC(=O)[C-](N)CN | 1.399 |
| N#C[CH]NC(=O)C(N)Cc1ccccc1 | N#C[CH-]NC(=O)C(N)Cc1ccccc1 | 1.482 |
| N#CC[N]C(=O)C(N)Cc1ccccc1 | N#CC[N-]C(=O)C(N)Cc1ccccc1 | 3.622 |
| N#CCNC(=O)[C](N)Cc1ccccc1 | N#CCNC(=O)[C-](N)Cc1ccccc1 | 1.651 |
| N#C[CH]NC(=O)C(N)N | N#C[CH-]NC(=O)C(N)N | 1.512 |
| N#CC[N]C(=O)C(N)N | N#CC[N-]C(=O)C(N)N | 3.679 |
| N#CCNC(=O)[C](N)N | N#CCNC(=O)[C-](N)N | 1.240 |
| N#C[CH]NC(=O)C(N)S | N#C[CH-]NC(=O)C(N)S | 1.706 |
| N#CC[N]C(=O)C(N)S | N#CC[N-]C(=O)C(N)S | 3.720 |
| N#CCNC(=O)[C](N)S | N#CCNC(=O)[C-](N)S | 1.670 |
| N#CCNC(=O)C(N)[S] | N#CCNC(=O)C(N)[S-] | 3.072 |
| N#C[CH]NC(=O)C(N)[N+](=O)[O-] | N#C[CH-]NC(=O)C(N)[N+](=O)[O-] | 2.036 |
| N#CC[N]C(=O)C(N)[N+](=O)[O-] | N#CC[N-]C(=O)C(N)[N+](=O)[O-] | 4.096 |